## Enthalpies of homolysis of COCCCCS (calculated, isolated molecules, 298.15 K, ±1.8 kJ/mol)

{"bond": "C-O", "radicals_formed": "methyl radical ([CH3]) + [O]CCCCS", "enthalpy_of_homolysis_kj_per_mol": 350}
{"bond": "C-O", "radicals_formed": "methoxy radical (C[O]) + [CH2]CCCS", "enthalpy_of_homolysis_kj_per_mol": 360}
{"bond": "C-C", "radicals_formed": "[CH2]OC + [CH2]CCS", "enthalpy_of_homolysis_kj_per_mol": 362}
{"bond": "C-C", "radicals_formed": "[CH2]COC + [CH2]CS", "enthalpy_of_homolysis_kj_per_mol": 373}
{"bond": "C-C", "radicals_formed": "[CH2]CCOC + [CH2]S", "enthalpy_of_homolysis_kj_per_mol": 349}
{"bond": "C-S", "radicals_formed": "[CH2]CCCOC + sulfanyl radical ([SH])", "enthalpy_of_homolysis_kj_per_mol": 313}
{"bond": "C-H", "radicals_formed": "[CH2]OCCCCS + hydrogen atom ([H])", "enthalpy_of_homolysis_kj_per_mol": 402}
{"bond": "C-H", "radicals_formed": "CO[CH]CCCS + hydrogen atom ([H])", "enthalpy_of_homolysis_kj_per_mol": 396}
{"bond": "C-H", "radicals_formed": "COC[CH]CCS + hydrogen atom ([H])", "enthalpy_of_homolysis_kj_per_mol": 416}
{"bond": "C-H", "radicals_formed": "COCC[CH]CS + hydrogen atom ([H])", "enthalpy_of_homolysis_kj_per_mol": 410}
{"bond": "C-H", "radicals_formed": "COCCC[CH]S + hydrogen atom ([H])", "enthalpy_of_homolysis_kj_per_mol": 391}
{"bond": "S-H", "radicals_formed": "COCCCC[S] + hydrogen atom ([H])", "enthalpy_of_homolysis_kj_per_mol": 362}